# Spring of single atoms of Si, Si25, computed

Start (Å):
Si 3.58 -0.02 0.04
Si 2.84 2.12 0.46
Si 1.06 3.46 0.86
Si -1.37 3.37 1.51
Si -3.04 1.82 1.85
Si -3.53 -0.29 2.39
Si -2.69 -2.37 2.92
Si -0.65 -3.57 3.35
Si 1.62 -3.17 3.96
Si 3.14 -1.60 4.31
Si 3.48 0.74 4.80
Si 2.48 2.49 5.33
Si 0.27 3.51 5.74
Si -1.79 3.06 6.28
Si -3.34 1.31 6.77
Si -3.38 -0.89 7.24
Si -2.24 -2.75 7.60
Si -0.00 -3.70 8.15
Si 2.05 -2.91 8.68
Si 3.30 -0.97 9.11
Si 3.42 1.13 9.67
Si 1.96 2.92 10.15
Si -0.25 3.53 10.66
Si -2.39 2.63 11.00
Si -3.61 0.66 11.60

Relaxed: Si25
Energy released: 3063 kJ/mol, ±2%

* * *

# Stick-man of single atoms of B and N, B10N10

Start (Å):
N 1.78 0.05 -0.02
B 0.97 1.49 -0.02
B -0.88 1.55 -0.04
B -1.86 0.03 0.09
B -0.97 -1.56 0.06
N 0.84 -1.53 -0.05
N 0.01 -3.51 0.03
N 0.04 -5.36 0.01
N 0.04 -7.12 0.08
N -4.00 -0.61 -0.02
B -2.82 -1.53 -0.02
B 1.31 -2.81 -0.02
N 2.67 -2.24 -0.04
B 4.03 -1.29 0.09
B -2.93 -11.94 0.11
N -2.06 -10.57 0.01
N -1.26 -9.18 0.01
B 1.24 -9.02 -0.10
B 2.15 -10.51 0.03
N 3.03 -11.88 0.00

Relaxed: B7N5, B3N3 and N2 (nitrogen)
Energy released: 834 kcal/mol, ±2%

* * *

# Table of single atoms of F and Li, Li11F11

Start (Å):
F (-4.04, -2.67, -0.03); Li (-2.01, -2.77, 0.05); F (-0.31, -2.61, -0.03); Li (1.72, -2.67, -0.07); F (3.69, -2.74, -0.05); Li (3.99, -1.11, 0.11); F (4.07, 0.69, 0.02); Li (3.92, 2.77, -0.04); F (2.12, 2.74, 0.06); Li (0.14, 2.64, 0.05); F (-1.74, 2.67, 0.05); Li (-3.61, 2.69, -0.05); F (-3.95, 1.14, 0.05); Li (-4.05, -0.80, -0.01); F (-3.93, -2.74, -2.10); Li (-3.94, -2.71, -3.99); F (-3.99, 2.68, -2.04); Li (-4.10, 2.68, -4.09); F (4.13, -2.72, -2.00); Li (4.01, -2.68, -4.00); F (4.04, 2.65, -1.96); Li (4.01, 2.72, -3.96)

Relaxed: Li11F11
Energy released: 1744 kJ/mol, ±2%